Calculated enthalpies of isomers (isolated molecules, 298.15 K, from a machine-learned potential, ±0.9 kJ/mol)

C8H18N2O

isomer: enthalpy above the lowest of these (kJ/mol)
CN(C)[C@@H]1CO[C@@H](N(C)C)C1: 0.0
CN(C)[C@@H]1CO[C@H](N(C)C)C1: 1.2

C8H12OS

CS/C=C/[C@@H]1C[C@@H]1C(C)=O: 0.0
CS/C=C\[C@@H]1C[C@H]1C(C)=O: 2.0
CS/C=C/[C@@H]1C[C@H]1C(C)=O: 2.1
CS/C=C\[C@@H]1C[C@@H]1C(C)=O: 4.9

C11H20O3

CC(=O)O[C@@H]1CCC[C@@H](C(C)(C)C)O1: 0.0
CC(=O)O[C@@H]1CCC[C@H](C(C)(C)C)O1: 2.4